# Calculated bond dissociation enthalpy by substituent (gas phase, 298.15 K, from a machine-learned potential, ±0.5 kcal/mol)

{"substituent": "hydroxy", "molecule": "O=CCCCO", "product": "O=C[CH]CCO + [H]", "bond_dissociation_enthalpy_kcal_per_mol": 90.3}
{"substituent": "carbamoyl", "molecule": "NC(=O)CCCC=O", "product": "NC(=O)CC[CH]C=O + [H]", "bond_dissociation_enthalpy_kcal_per_mol": 90.4}
{"substituent": "vinyl", "molecule": "C=CCCCC=O", "product": "C=CCC[CH]C=O + [H]", "bond_dissociation_enthalpy_kcal_per_mol": 90.9}
{"substituent": "2-furyl", "molecule": "O=CCCCc1ccco1", "product": "O=C[CH]CCc1ccco1 + [H]", "bond_dissociation_enthalpy_kcal_per_mol": 91.4}
{"substituent": "methylsulfonyl", "molecule": "CS(=O)(=O)CCCC=O", "product": "CS(=O)(=O)CC[CH]C=O + [H]", "bond_dissociation_enthalpy_kcal_per_mol": 91.7}

{"substituent": "bromo", "molecule": "BrC=C=CCc1ccco1", "product": "BrC=C=C[CH]c1ccco1 + [H]", "bond_dissociation_enthalpy_kcal_per_mol": 76.2}
{"substituent": "methyl", "molecule": "CC=C=CCc1ccco1", "product": "CC=C=C[CH]c1ccco1 + [H]", "bond_dissociation_enthalpy_kcal_per_mol": 76.3}
{"substituent": "4-methylphenyl", "molecule": "Cc1ccc(C=C=CCc2ccco2)cc1", "product": "Cc1ccc(C=C=C[CH]c2ccco2)cc1 + [H]", "bond_dissociation_enthalpy_kcal_per_mol": 76.6}
{"substituent": "methoxymethyl", "molecule": "COCC=C=CCc1ccco1", "product": "COCC=C=C[CH]c1ccco1 + [H]", "bond_dissociation_enthalpy_kcal_per_mol": 77.2}
{"substituent": "H", "molecule": "C=C=CCc1ccco1", "product": "C=C=C[CH]c1ccco1 + [H]", "bond_dissociation_enthalpy_kcal_per_mol": 77.4}

{"substituent": "acetyl", "molecule": "CC(=O)CC(C)(C)C", "product": "CC(=O)[CH]C(C)(C)C + [H]", "bond_dissociation_enthalpy_kcal_per_mol": 92.4}
{"substituent": "methylthio", "molecule": "CSCC(C)(C)C", "product": "CS[CH]C(C)(C)C + [H]", "bond_dissociation_enthalpy_kcal_per_mol": 92.8}
{"substituent": "mercapto", "molecule": "CC(C)(C)CS", "product": "CC(C)(C)[CH]S + [H]", "bond_dissociation_enthalpy_kcal_per_mol": 94.9}
{"substituent": "methyl", "molecule": "CCC(C)(C)C", "product": "C[CH]C(C)(C)C + [H]", "bond_dissociation_enthalpy_kcal_per_mol": 99.1}
{"substituent": "trifluoromethyl", "molecule": "CC(C)(C)CC(F)(F)F", "product": "CC(C)(C)[CH]C(F)(F)F + [H]", "bond_dissociation_enthalpy_kcal_per_mol": 101.1}